Enthalpies of isomers of C10H23BrN3OP, computed (gas phase, 298.15 K, ±1.1 kJ/mol):

{"isomer": "CN[C@@]1(Br)CC[C@@](NN)([C@H](CO)P(C)C)C1", "relative_enthalpy_kj_per_mol": 0.0}
{"isomer": "CN[C@@]1(Br)CC[C@](NN)([C@H](CO)P(C)C)C1", "relative_enthalpy_kj_per_mol": 5.2}
{"isomer": "CN[C@@]1(Br)CC[C@@](NN)([C@@H](CO)P(C)C)C1", "relative_enthalpy_kj_per_mol": 7.9}
{"isomer": "CN[C@@]1(Br)CC[C@](NN)([C@@H](CO)P(C)C)C1", "relative_enthalpy_kj_per_mol": 12.4}